## Calculated vibrations (gas phase, harmonic)

### CCOC[P@@](CN(C)CC#N)c1nonc1OCC, C11H19N4O3P

Harmonic vibrations (cm^-1): 26, 30, 40, 53, 61, 73, 89, 101, 103, 110, 130, 159, 169, 188, 204, 211, 246, 251, 262, 278, 292, 344, 348, 364, 389, 401, 412, 444, 446, 487, 552, 565, 598, 713, 736, 738, 777, 822, 824, 843, 875, 895, 902, 904, 922, 931, 942, 1006, 1035, 1055, 1064, 1068, 1123, 1141, 1148, 1157, 1161, 1181, 1188, 1216, 1230, 1256, 1272, 1306, 1307, 1325, 1334, 1340, 1392, 1394, 1400, 1422, 1433, 1434, 1457, 1480, 1484, 1488, 1492, 1493, 1500, 1503, 1505, 1510, 1513, 1524, 1527, 1615, 2300, 2961, 2964, 2985, 2992, 2998, 3038, 3046, 3049, 3049, 3076, 3086, 3090, 3100, 3126, 3127, 3132, 3134, 3140, 3150
Zero-point energy: 809 kJ/mol
Entropy at 298.15 K (vibrations below 60 cm^-1 counted as 60): 641.5 J/(mol K)
Rotational constants (GHz): 0.498, 0.247, 0.195

### N#C[C@@](O)(CC1CCC1)c1ccncc1, C12H14N2O

Harmonic vibrations (cm^-1): 31, 50, 61, 90, 128, 149, 154, 228, 235, 262, 305, 344, 372, 383, 412, 440, 456, 536, 604, 643, 656, 675, 714, 762, 779, 799, 838, 865, 892, 913, 941, 950, 981, 986, 995, 1007, 1008, 1058, 1063, 1092, 1098, 1116, 1140, 1172, 1203, 1218, 1244, 1256, 1260, 1262, 1267, 1279, 1290, 1309, 1339, 1361, 1366, 1409, 1442, 1481, 1485, 1492, 1518, 1529, 1610, 1644, 2285, 3040, 3046, 3052, 3058, 3071, 3094, 3117, 3122, 3136, 3177, 3179, 3201, 3205, 3808
Zero-point energy: 629 kJ/mol
Entropy at 298.15 K (vibrations below 60 cm^-1 counted as 60): 489.6 J/(mol K)
Rotational constants (GHz): 0.742, 0.528, 0.405

### CC(C)([C@@H](Br)OC(=O)c1cscn1)[C@@]1(C(=O)O)CNC[C@@H](Br)C1, C14H18Br2N2O4S

Harmonic vibrations (cm^-1): 18, 24, 36, 50, 71, 84, 86, 99, 114, 116, 143, 175, 180, 185, 210, 236, 250, 271, 280, 290, 295, 312, 329, 338, 340, 364, 390, 428, 445, 469, 486, 494, 502, 559, 582, 600, 627, 631, 640, 712, 723, 755, 763, 770, 793, 800, 812, 847, 854, 880, 889, 899, 905, 930, 945, 962, 966, 992, 1003, 1034, 1049, 1060, 1109, 1129, 1136, 1154, 1172, 1178, 1187, 1209, 1220, 1234, 1239, 1273, 1283, 1295, 1313, 1326, 1360, 1364, 1371, 1380, 1383, 1383, 1399, 1412, 1433, 1464, 1480, 1487, 1491, 1501, 1504, 1512, 1520, 1528, 1539, 1791, 1794, 3032, 3047, 3059, 3071, 3079, 3093, 3111, 3121, 3126, 3136, 3139, 3141, 3150, 3151, 3234, 3267, 3540, 3757
Zero-point energy: 837 kJ/mol
Entropy at 298.15 K (vibrations below 60 cm^-1 counted as 60): 669.7 J/(mol K)
Rotational constants (GHz): 0.178, 0.149, 0.095

### CC(C)([C@@H](Br)OC(=O)c1cscn1)[C@@]1(C(=O)O)CNC[C@H](Br)C1, C14H18Br2N2O4S

Harmonic vibrations (cm^-1): 26, 41, 45, 48, 72, 87, 94, 102, 134, 140, 151, 179, 182, 212, 220, 235, 244, 264, 283, 297, 309, 324, 332, 344, 378, 384, 410, 444, 460, 476, 487, 508, 541, 561, 564, 588, 620, 636, 647, 697, 726, 751, 767, 771, 796, 801, 818, 856, 860, 890, 900, 901, 916, 923, 938, 955, 961, 969, 1002, 1029, 1038, 1061, 1105, 1118, 1137, 1153, 1167, 1187, 1205, 1218, 1228, 1236, 1261, 1262, 1285, 1295, 1307, 1335, 1356, 1361, 1374, 1379, 1389, 1404, 1407, 1414, 1432, 1464, 1471, 1477, 1486, 1494, 1502, 1506, 1518, 1529, 1546, 1788, 1795, 3004, 3023, 3042, 3046, 3067, 3100, 3107, 3112, 3115, 3121, 3128, 3148, 3166, 3172, 3235, 3268, 3524, 3576
Zero-point energy: 837 kJ/mol
Entropy at 298.15 K (vibrations below 60 cm^-1 counted as 60): 660.5 J/(mol K)
Rotational constants (GHz): 0.225, 0.126, 0.092

### Nc1cc(NO)ns1, C3H5N3OS

Harmonic vibrations (cm^-1): 88, 165, 215, 231, 303, 350, 366, 459, 536, 570, 603, 632, 706, 720, 794, 829, 872, 1001, 1069, 1088, 1204, 1325, 1386, 1424, 1490, 1526, 1607, 1665, 3245, 3525, 3569, 3671, 3827
Zero-point energy: 246 kJ/mol
Entropy at 298.15 K (vibrations below 60 cm^-1 counted as 60): 364.8 J/(mol K)
Rotational constants (GHz): 3.590, 1.240, 0.937